Geometry of C=CCNC(=O)[C@@H](N)c1ccco1, C9H12N2O2 (computed, gas phase, Å, at the energy minimum)

25
C=CCNC(=O)[C@@H](N)c1ccco1
H 1.28 2.13 2.67
C 0.33 0.75 -2.56
C -1.77 -0.29 0.44
H -2.45 0.56 0.48
H -3.23 -1.44 1.27
H 0.25 1.75 -3.00
H 2.39 0.51 -3.29
C 1.78 0.39 -2.40
H -0.12 1.33 -0.58
C -1.22 -0.32 -1.01
O -1.54 -1.20 -1.79
C 0.80 1.19 2.47
C -0.00 -0.88 2.27
H 3.40 -0.29 -1.25
C -0.68 -0.06 1.44
H -0.18 -1.93 2.38
O -0.21 1.22 1.54
C 0.97 -0.06 2.94
H -0.15 0.05 -3.24
C 2.35 -0.04 -1.28
N -0.41 0.72 -1.32
H 1.68 -0.37 3.68
H -2.67 -1.98 -0.19
N -2.41 -1.56 0.70
H 1.78 -0.18 -0.37

Rotational constants (GHz): 1.027, 0.701, 0.491